Acidities, computed (gas phase, 298.15 K, machine-learned potential, ±2 kJ/mol)

CC(C=O)CCCc1ccccc1:

{"ion_formed": "C[C-](C=O)CCCc1ccccc1", "atom": "C", "deprotonation_enthalpy_kj_per_mol": 1505}

lactic acid, CC(O)C(=O)O:

{"ion_formed": "CC(O)C(=O)[O-]", "atom": "O", "deprotonation_enthalpy_kj_per_mol": 1399}
{"ion_formed": "C[C-](O)C(=O)O", "atom": "C", "deprotonation_enthalpy_kj_per_mol": 1544}

C#Cc1cc(C=C)no1:

{"ion_formed": "[C-]#Cc1cc(C=C)no1", "atom": "C", "deprotonation_enthalpy_kj_per_mol": 1503}

CC(C)c1cccc(C=CCCN)c1:

{"ion_formed": "CC(C)c1cccc(C=CCC[NH-])c1", "atom": "N", "deprotonation_enthalpy_kj_per_mol": 1638}

CN(CN)COC(=O)c1n[nH]nc1P(C)CCNC(F)F:

{"ion_formed": "CN(CN)COC(=O)c1n[n-]nc1P(C)CCNC(F)F", "atom": "N", "deprotonation_enthalpy_kj_per_mol": 1352}
{"ion_formed": "CN(CN)COC(=O)c1n[nH]nc1P(C)CC[N-]C(F)F", "atom": "N", "deprotonation_enthalpy_kj_per_mol": 1492}
{"ion_formed": "CN(C[NH-])COC(=O)c1n[nH]nc1P(C)CCNC(F)F", "atom": "N", "deprotonation_enthalpy_kj_per_mol": 1537}

CC(=O)CC1C=C1C(C)=O:

{"ion_formed": "[CH2-]C(=O)C1=CC1CC(C)=O", "atom": "C", "deprotonation_enthalpy_kj_per_mol": 1475}
{"ion_formed": "CC(=O)[CH-]C1C=C1C(C)=O", "atom": "C", "deprotonation_enthalpy_kj_per_mol": 1483}
{"ion_formed": "[CH2-]C(=O)CC1C=C1C(C)=O", "atom": "C", "deprotonation_enthalpy_kj_per_mol": 1503}